Calculated isomers (isolated molecules, 298.15 K, ±0.3 kcal/mol)

C14H21F2NO2S:

isomer	relative enthalpy (kcal/mol)
CCO[C@@H]1C[C@@H](C[C@@H](C)c2ccco2)N[C@@H](C(F)F)S1	2.4
CCO[C@@H]1C[C@@H](C[C@H](C)c2ccco2)N[C@@H](C(F)F)S1	0.2
CCO[C@@H]1C[C@@H](C[C@@H](C)c2ccco2)N[C@H](C(F)F)S1	0.0

C8H11N3O2:

isomer	relative enthalpy (kcal/mol)
CC(C)(C)c1cnc(C(=O)O)nn1	8.4
O=C(N[C@@H]1CCCN1)c1ncco1	0.0

C17H30N6O:

isomer	relative enthalpy (kcal/mol)
CC(C)(CC[C@@]12NCO[C@@H]1C[C@@H]1CCCCC[C@H]1N2)c1nnn[nH]1	4.4
CC(C)(CC[C@@]12NCO[C@@H]1C[C@H]1CCCCC[C@@H]1N2)c1nnn[nH]1	2.6
CC(C)(CC[C@@]12NCO[C@@H]1C[C@@H]1CCCCC[C@@H]1N2)c1nnn[nH]1	0.2
CC(C)(CC[C@@]12NCO[C@@H]1C[C@H]1CCCCC[C@H]1N2)c1nnn[nH]1	0.0